Computed geometry of C[C@@](O)(CCO)c1cc(C(=O)CO)cnc1N, C11H16N2O4 (isolated molecules, Å, at the energy minimum)

33
C[C@@](O)(CCO)c1cc(C(=O)CO)cnc1N
H 3.2641 0.2287 3.4417
C -0.7438 0.6308 -2.8057
C -0.4197 -0.5483 -0.0863
C 0.0128 0.3582 0.8632
C 2.1411 -0.7021 0.9299
N 0.2685 -2.4546 -1.4747
H -3.8255 0.0096 -0.0910
C 0.5305 -1.5255 -0.4824
C -1.8170 -0.3784 -0.6949
H -0.6351 1.1486 1.2150
H 0.9618 -3.1865 -1.4813
C -1.7932 0.7709 -1.7128
N 1.7684 -1.5941 0.0175
C 3.1170 1.2165 2.9943
H -2.1264 -1.4400 -2.2907
H -0.8692 1.4329 -3.5313
C -2.8541 -0.1037 0.3859
O 0.9678 2.1651 2.7991
O -0.8689 -0.6039 -3.5148
H 2.4764 2.7142 3.9682
H 0.2599 0.7175 -2.3853
C 1.3033 0.3006 1.3963
H 3.8400 1.3181 2.1785
H 3.1543 -0.8069 1.2971
O -2.2726 -1.5720 -1.3436
H -1.6177 1.7110 -1.1848
H -0.6912 -2.7671 -1.4896
C 1.7182 1.2868 2.4113
H -0.2302 -1.2229 -3.1374
H -2.9011 -0.9480 1.0713
H -2.7871 0.8274 -2.1637
H -2.6384 0.7984 0.9527
O 3.3069 2.2188 3.9479

Rotational constants (GHz): 0.891, 0.259, 0.234